Conformers, calculated (gas phase, atoms numbered as in the SMILES, hydrogens last, ±0.1 kcal/mol)

**COCN(C=O)CC(F)F**

conformer	shape	ΔE (kcal/mol)
1	C1-O2-C3-N4 72°; O2-C3-N4-C5 -104°; C3-N4-C5-O6 -2°; C3-N4-C7-C8 -79°; N4-C7-C8-F9 -178°	0.00
2	C1-O2-C3-N4 174°; O2-C3-N4-C5 99°; C3-N4-C5-O6 -177°; C3-N4-C7-C8 -100°; N4-C7-C8-F9 180°	0.49
3	C1-O2-C3-N4 65°; O2-C3-N4-C5 79°; C3-N4-C5-O6 180°; C3-N4-C7-C8 -100°; N4-C7-C8-F9 62°	0.92
4	C1-O2-C3-N4 -169°; O2-C3-N4-C5 -84°; C3-N4-C5-O6 172°; C3-N4-C7-C8 -55°; N4-C7-C8-F9 76°	1.91
5	C1-O2-C3-N4 -68°; O2-C3-N4-C5 -56°; C3-N4-C5-O6 -178°; C3-N4-C7-C8 -105°; N4-C7-C8-F9 67°	2.49

**C=C(C)[C@@H]1CC[C@@H](C(C)C)CC1**

conformer	shape	ΔE (kcal/mol)
1	C1-C2-C4-C5 -118°; C6-C7-C8-C9 180°; C2 on C4 equatorial; C8 on C7 equatorial	0.00
2	C1-C2-C4-C5 -118°; C6-C7-C8-C9 66°; C2 on C4 equatorial; C8 on C7 equatorial	0.07
3	C1-C2-C4-C5 15°; C6-C7-C8-C9 -67°; C2 on C4 equatorial; C8 on C7 equatorial	0.25
4	C1-C2-C4-C5 -110°; C6-C7-C8-C9 -171°	6.07
5	C1-C2-C4-C5 -109°; C6-C7-C8-C9 73°	6.31

**C/N=C(/COC(C)=O)c1ccccc1**

conformer	shape	ΔE (kcal/mol)
1	N2-C3-C4-O5 -16°; C3-C4-O5-C6 -71°; C4-O5-C6-C7 173°; N2-C3-C9-C10 -67°	0.00
2	N2-C3-C4-O5 -134°; C3-C4-O5-C6 -114°; C4-O5-C6-C7 174°; N2-C3-C9-C10 56°	0.17
3	N2-C3-C4-O5 -155°; C3-C4-O5-C6 65°; C4-O5-C6-C7 -176°; N2-C3-C9-C10 -117°	0.50
4	N2-C3-C4-O5 -126°; C3-C4-O5-C6 -160°; C4-O5-C6-C7 179°; N2-C3-C9-C10 57°	1.04

**NCCOCC1CC1**

conformer	shape	ΔE (kcal/mol)
1	H9-N1-C2-C3 -177°; N1-C2-C3-O4 64°; C2-C3-O4-C5 -175°; C3-O4-C5-C6 -179°; O4-C5-C6-C7 -151°	0.00
2	H9-N1-C2-C3 -53°; N1-C2-C3-O4 60°; C2-C3-O4-C5 -179°; C3-O4-C5-C6 -180°; O4-C5-C6-C7 -153°	0.27
3	H9-N1-C2-C3 63°; N1-C2-C3-O4 62°; C2-C3-O4-C5 -178°; C3-O4-C5-C6 -180°; O4-C5-C6-C7 152°	0.33
4	H9-N1-C2-C3 177°; N1-C2-C3-O4 -64°; C2-C3-O4-C5 168°; C3-O4-C5-C6 67°; O4-C5-C6-C7 -92°	0.36
5	H9-N1-C2-C3 176°; N1-C2-C3-O4 -65°; C2-C3-O4-C5 178°; C3-O4-C5-C6 179°; O4-C5-C6-C7 36°	0.60

**NS(=O)(=O)[C@H]1CC[C@@H]2CNC[C@H]21**

conformer	shape	ΔE (kcal/mol)
1	H13-N1-S2-O3 127°; N1-S2-C5-C6 60°	0.00
2	H13-N1-S2-O3 -5°; N1-S2-C5-C6 176°	0.16
3	H13-N1-S2-O3 129°; N1-S2-C5-C6 -61°	1.47

**NS(=O)(=O)[C@H]1CC[C@@H]2CNC[C@@H]21**

conformer	shape	ΔE (kcal/mol)
1	H13-N1-S2-O3 3°; N1-S2-C5-C6 63°	0.00
2	H13-N1-S2-O3 -6°; N1-S2-C5-C6 -60°	0.23
3	H13-N1-S2-O3 -2°; N1-S2-C5-C6 63°	1.21
4	H13-N1-S2-O3 -131°; N1-S2-C5-C6 -60°	1.34
5	H13-N1-S2-O3 131°; N1-S2-C5-C6 177°	1.77